# Reaction enthalpies from bond strengths (computed, gas phase, 298.15 K, bond dissociation enthalpies in kJ/mol, ±3 kJ/mol)

CC(=O)OCNc1cccc(F)c1 + chloromethane (CCl) -> CNc1cccc(F)c1 + CC(=O)OCCl; broken N-C in CC(=O)OCNc1cccc(F)c1 330, C-Cl in chloromethane (CCl) 350; formed N-C in CNc1cccc(F)c1 306, C-Cl in CC(=O)OCCl 338; ΔH 680 - 644 = 36 kJ/mol

CC(=O)Oc1cccc(NCC#N)c1 + hydrogen sulfide (S) -> CC(=O)OS + N#CCNc1ccccc1; broken O-C in CC(=O)Oc1cccc(NCC#N)c1 420, S-H in hydrogen sulfide (S) 380; formed O-S in CC(=O)OS 255, C-H in N#CCNc1ccccc1 471; ΔH 800 - 726 = 74 kJ/mol

CC(=O)Oc1cccc(NCC(C)(C)C)c1 + hydrogen chloride (Cl) -> CC(C)(C)CCl + CC(=O)Oc1cccc(N)c1; broken C-N in CC(=O)Oc1cccc(NCC(C)(C)C)c1 310, Cl-H in hydrogen chloride (Cl) 431; formed C-Cl in CC(C)(C)CCl 360, N-H in CC(=O)Oc1cccc(N)c1 382; ΔH 741 - 742 = -1 kJ/mol

CC(=O)Oc1cccc(NCCl)c1 + chloromethane (CCl) -> methane (C) + CC(=O)Oc1cccc(NC(Cl)Cl)c1; broken H-C in CC(=O)Oc1cccc(NCCl)c1 399, C-Cl in chloromethane (CCl) 350; formed H-C in methane (C) 438, C-Cl in CC(=O)Oc1cccc(NC(Cl)Cl)c1 314; ΔH 749 - 752 = -3 kJ/mol